**Bond dissociation enthalpy by substituent (calculated, gas phase, 298.15 K, ±2 kJ/mol)**

{"substituent": "dimethylamino", "molecule": "CN(C)c1cccc(OCC(N)=O)c1", "product": "CN(C)c1c[c]cc(OCC(N)=O)c1 + [H]", "bond_dissociation_enthalpy_kj_per_mol": 470.0}
{"substituent": "isopropyl", "molecule": "CC(C)c1cccc(OCC(N)=O)c1", "product": "CC(C)c1c[c]cc(OCC(N)=O)c1 + [H]", "bond_dissociation_enthalpy_kj_per_mol": 471.0}
{"substituent": "H", "molecule": "NC(=O)COc1ccccc1", "product": "NC(=O)COc1c[c]ccc1 + [H]", "bond_dissociation_enthalpy_kj_per_mol": 471.4}
{"substituent": "methylthio", "molecule": "CSc1cccc(OCC(N)=O)c1", "product": "CSc1c[c]cc(OCC(N)=O)c1 + [H]", "bond_dissociation_enthalpy_kj_per_mol": 471.5}
{"substituent": "mercapto", "molecule": "NC(=O)COc1cccc(S)c1", "product": "NC(=O)COc1c[c]cc(S)c1 + [H]", "bond_dissociation_enthalpy_kj_per_mol": 471.7}
{"substituent": "phenyl", "molecule": "NC(=O)COc1cccc(-c2ccccc2)c1", "product": "NC(=O)COc1c[c]cc(-c2ccccc2)c1 + [H]", "bond_dissociation_enthalpy_kj_per_mol": 471.7}
{"substituent": "hydroxy", "molecule": "NC(=O)COc1cccc(O)c1", "product": "NC(=O)COc1c[c]cc(O)c1 + [H]", "bond_dissociation_enthalpy_kj_per_mol": 472.0}
{"substituent": "vinyl", "molecule": "C=Cc1cccc(OCC(N)=O)c1", "product": "C=Cc1c[c]cc(OCC(N)=O)c1 + [H]", "bond_dissociation_enthalpy_kj_per_mol": 472.1}
{"substituent": "chloro", "molecule": "NC(=O)COc1cccc(Cl)c1", "product": "NC(=O)COc1c[c]cc(Cl)c1 + [H]", "bond_dissociation_enthalpy_kj_per_mol": 472.6}
{"substituent": "fluoro", "molecule": "NC(=O)COc1cccc(F)c1", "product": "NC(=O)COc1c[c]cc(F)c1 + [H]", "bond_dissociation_enthalpy_kj_per_mol": 473.1}
{"substituent": "ethynyl", "molecule": "C#Cc1cccc(OCC(N)=O)c1", "product": "C#Cc1c[c]cc(OCC(N)=O)c1 + [H]", "bond_dissociation_enthalpy_kj_per_mol": 473.3}
{"substituent": "methylsulfonyl", "molecule": "CS(=O)(=O)c1cccc(OCC(N)=O)c1", "product": "CS(=O)(=O)c1c[c]cc(OCC(N)=O)c1 + [H]", "bond_dissociation_enthalpy_kj_per_mol": 473.6}